**Tautomers, computed (isolated molecules, 298.15 K, ±0.3 to 0.7 kcal/mol)**

tautomer A: tautomer B; ΔH (A to B) (kcal/mol); ΔG (A to B) (kcal/mol)
O=C(COC(F)(F)F)C(O)O: OC(O)=C(O)COC(F)(F)F; 5.9; 6.3
O=C(COC(F)(F)F)C(O)O: OC(=COC(F)(F)F)C(O)O; 8.7; 8.5
O=C(COC(F)(F)F)C(O)O: O=C(O)C(O)COC(F)(F)F; -17.4; -17.0
O=C(COC(F)(F)F)C(O)S: O=C(S)C(O)COC(F)(F)F; -7.8; -7.5
O=C(COC(F)(F)F)C(O)S: OC(=S)C(O)COC(F)(F)F; -3.9; -3.5
O=C(COC(F)(F)F)C(O)S: OC(S)=C(O)COC(F)(F)F; 6.2; 6.2
O=C(COC(F)(F)F)C(O)S: OC(=COC(F)(F)F)C(O)S; 9.8; 9.4
O=C(C[N+](=O)[O-])C(O)C1CCC1: O=[N+]([O-])CC(O)=C(O)C1CCC1; 2.3; 2.8
O=C(C[N+](=O)[O-])C(O)C1CCC1: [O-][NH+](O)CC(O)C(O)=C1C=CC1; 37.6; 38.9
O=C(C[N+](=O)[O-])C(O)C1CCC1: [O-][N+](O)=CC(O)C(O)=C1CCC1; 19.9; 20.1
O=C(C[N+](=O)[O-])C(O)C1CCC1: O=[N+]([O-])CC(O)C(O)=C1CCC1; 7.2; 7.1
O=C(C[SiH3])C(O)S: O=C(S)C(O)C[SiH3]; -2.5; -2.4
O=C(C[SiH3])C(O)S: OC(=C[SiH3])C(O)S; 11.4; 11.3
O=C(C[SiH3])C(O)S: OC(=S)C(O)C[SiH3]; 1.1; 1.5
O=C(C[SiH3])C(O)S: OC(S)=C(O)C[SiH3]; 9.4; 9.4
O=C(Cc1ccc(Cl)cc1)C(O)Br: OC(Br)=C(O)Cc1ccc(Cl)cc1; 14.1; 13.9
O=C(Cc1ccc(Cl)cc1)C(O)Br: OC(=Cc1ccc(Cl)cc1)C(O)Br; 9.5; 9.3
O=C(Cc1ccc(Cl)cc1)C(O)Br: O=C(Br)C(O)Cc1ccc(Cl)cc1; -2.6; -3.0
O=C(Cc1ccc([N+](=O)[O-])cc1)C(O)C1CC1: O=[N+]([O-])c1ccc(CC(O)C(O)=C2CC2)cc1; 19.1; 18.7
O=C(Cc1ccc([N+](=O)[O-])cc1)C(O)C1CC1: O=C(C(O)Cc1ccc([N+](=O)[O-])cc1)C1CC1; -5.2; -4.9
O=C(Cc1ccc([N+](=O)[O-])cc1)C(O)C1CC1: O=[N+]([O-])c1ccc(C=C(O)C(O)C2CC2)cc1; 6.8; 6.8
O=C(Cc1ccc([N+](=O)[O-])cc1)C(O)C1CC1: O=[N+]([O-])c1ccc(CC(O)=C(O)C2CC2)cc1; 7.8; 7.9
O=C(Cc1ccccc1)C(O)S: OC(=Cc1ccccc1)C(O)S; 8.7; 8.9
O=C(Cc1ccccc1)C(O)S: OC(=S)C(O)Cc1ccccc1; -1.7; -1.0
O=C(Cc1ccccc1)C(O)S: O=C(S)C(O)Cc1ccccc1; -4.9; -4.1
O=C(Cc1ccccc1)C(O)S: OC(S)=C(O)Cc1ccccc1; 9.4; 9.3
O=C(O)CC(=O)C(O)CC(=O)O: O=C(C=C(O)O)C(O)C=C(O)O; 27.2; 28.3
O=C(O)CC(=O)C(O)CC(=O)O: OC(O)=CC(O)=C(O)C=C(O)O; 44.8; 44.9
O=C(O)CC(=O)C(O)CC(=O)O: O=C(O)CC(O)C(=O)C=C(O)O; 5.3; 6.3
O=C(O)CC(=O)C(O)CC(=O)O: O=C(O)CC(O)=C(O)C=C(O)O; 23.6; 23.8
O=C(O)CC(=O)C(O)Cl: O=C(Cl)C(O)C=C(O)O; 16.9; 17.2
O=C(O)CC(=O)C(O)Cl: O=C(C=C(O)O)C(O)Cl; 4.9; 5.9
O=C(O)CC(=O)C(O)Cl: O=C(O)CC(O)C(=O)Cl; -5.0; -4.8
O=C(O)CC(=O)C(O)Cl: O=C(O)C=C(O)C(O)Cl; 0.0; 0.9
O=C(O)CC(=O)C(O)Oc1ccccc1: O=C(O)CC(O)C(=O)Oc1ccccc1; -13.1; -12.7
O=C(O)CC(=O)C(O)Oc1ccccc1: O=C(O)CC(O)=C(O)Oc1ccccc1; 8.1; 8.6
O=C(O)CC(=O)C(O)Oc1ccccc1: O=C(C=C(O)O)C(O)Oc1ccccc1; 7.7; 8.5
O=C(O)CC(=O)C(O)Oc1ccccc1: O=C(Oc1ccccc1)C(O)C=C(O)O; 9.4; 9.7
O=C(O)CCC(=O)C(O)CC(=O)O: O=C(O)CCC(O)C(=O)C=C(O)O; 6.1; 7.2
O=C(O)CCC(=O)C(O)CC(=O)O: O=C(O)CC(O)C(=O)CC=C(O)O; 23.9; 24.5
O=C(O)CCC(=O)C(O)CC(=O)O: O=C(O)CCC(=O)C(O)C=C(O)O; 21.1; 21.0
O=C(O)CCC(=O)C(O)CC(=O)O: O=C(O)CCC(O)C(=O)CC(=O)O; 1.6; 1.7
O=CC(O)C(=O)CF: O=C(CF)C(O)=CO; -3.4; -3.2
O=CC(O)C(=O)CF: O=CC(O)=C(O)CF; -1.4; -1.2
O=CC(O)C(=O)CF: O=C(CO)C(O)=CF; 2.6; 2.7
O=CC(O)C(=O)CF: O=CC(O)C(O)=CF; 8.1; 8.2